# Reaction thermochemistry, calculated (gas phase, 298.15 K, ±3 kJ/mol)

{"reaction": "C#CCC(=O)CO[N+](=O)[O-] + ClCl ⇌ C#CCC(=O)C(Cl)O[N+](=O)[O-] + Cl", "heat_of_reaction_kj_per_mol": -105.1, "gibbs_energy_of_reaction_kj_per_mol": -102.7}
{"reaction": "C#CCC(=O)CO[N+](=O)[O-] + [H][H] ⇌ C=CCC(=O)CO[N+](=O)[O-]", "heat_of_reaction_kj_per_mol": -170.2, "gibbs_energy_of_reaction_kj_per_mol": -133.6}
{"reaction": "C#CCCC(=O)CCN + ClCl ⇌ C#CCCC(=O)C(Cl)CN + Cl", "heat_of_reaction_kj_per_mol": -113.9, "gibbs_energy_of_reaction_kj_per_mol": -110.9}
{"reaction": "C#CCCC(=O)CCN + CO ⇌ C#CCCC(O)(CCN)OC", "heat_of_reaction_kj_per_mol": -25.4, "gibbs_energy_of_reaction_kj_per_mol": 31.4}
{"reaction": "C#CCCC(=O)CCO ⇌ C#CCCC(=O)CC=O + [H][H]", "heat_of_reaction_kj_per_mol": 88.0, "gibbs_energy_of_reaction_kj_per_mol": 49.5}
{"reaction": "C#CCCC(=O)CCO ⇌ C#CCCC(=O)C=C + O", "heat_of_reaction_kj_per_mol": 42.8, "gibbs_energy_of_reaction_kj_per_mol": -4.3}
{"reaction": "C#CCCC(=O)CCc1ccccc1 + C ⇌ C#CC + CCC(=O)CCc1ccccc1", "heat_of_reaction_kj_per_mol": 9.0, "gibbs_energy_of_reaction_kj_per_mol": 2.7}
{"reaction": "C#CCCC(=O)CCc1ccccc1 + NO ⇌ C#CCCC(CCc1ccccc1)=NO + O", "heat_of_reaction_kj_per_mol": -40.9, "gibbs_energy_of_reaction_kj_per_mol": -33.5}
{"reaction": "C#CCCC(=O)Cc1ccc(OC)cc1 + ClCl ⇌ C#CCCC(=O)Cc1ccc(OC)c(Cl)c1 + Cl", "heat_of_reaction_kj_per_mol": -115.2, "gibbs_energy_of_reaction_kj_per_mol": -112.0}
{"reaction": "C#CCCC(=O)Cc1ccc(OC)cc1 + ClCl ⇌ C#CCCC(=O)C(Cl)c1ccc(OC)cc1 + Cl", "heat_of_reaction_kj_per_mol": -113.9, "gibbs_energy_of_reaction_kj_per_mol": -108.6}
{"reaction": "C=C(C)CC(=O)CCC + C ⇌ C=CCC(=O)CCC + CC", "heat_of_reaction_kj_per_mol": 28.0, "gibbs_energy_of_reaction_kj_per_mol": 23.2}
{"reaction": "C=C(C)CC(=O)CCC + [H][H] ⇌ C=C(C)CC(O)CCC", "heat_of_reaction_kj_per_mol": -61.8, "gibbs_energy_of_reaction_kj_per_mol": -25.3}
{"reaction": "C=C(C)CC(=O)CCCO + ClCl ⇌ C=C(C)CC(=O)C(Cl)CCO + Cl", "heat_of_reaction_kj_per_mol": -118.0, "gibbs_energy_of_reaction_kj_per_mol": -118.9}
{"reaction": "C=C(C)CC(=O)CCCO + [H][H] ⇌ CC(C)CC(=O)CCCO", "heat_of_reaction_kj_per_mol": -121.3, "gibbs_energy_of_reaction_kj_per_mol": -85.0}
{"reaction": "C=C(C)CC(=O)COC(F)(F)F + [H][H] ⇌ CC(C)CC(=O)COC(F)(F)F", "heat_of_reaction_kj_per_mol": -121.5, "gibbs_energy_of_reaction_kj_per_mol": -85.5}
{"reaction": "C=C(C)CC(=O)COC(F)(F)F + ClCl ⇌ C=C(CCl)CC(=O)COC(F)(F)F + Cl", "heat_of_reaction_kj_per_mol": -116.5, "gibbs_energy_of_reaction_kj_per_mol": -113.7}
{"reaction": "C=CCC(=O)CC#N + ClCl ⇌ C=CCC(=O)C(Cl)C#N + Cl", "heat_of_reaction_kj_per_mol": -85.9, "gibbs_energy_of_reaction_kj_per_mol": -84.3}
{"reaction": "C=CCC(=O)CC#N + C#N ⇌ C=CCC(O)(C#N)CC#N", "heat_of_reaction_kj_per_mol": -50.5, "gibbs_energy_of_reaction_kj_per_mol": -1.6}
{"reaction": "C=CCC(=O)CC(=O)OC + O ⇌ COC(=O)CC(=O)CCCO", "heat_of_reaction_kj_per_mol": -50.8, "gibbs_energy_of_reaction_kj_per_mol": -1.3}
{"reaction": "C=CCC(=O)CC(=O)OC + [H][H] ⇌ CCCC(=O)CC(=O)OC", "heat_of_reaction_kj_per_mol": -129.2, "gibbs_energy_of_reaction_kj_per_mol": -94.1}
{"reaction": "C=CCC(=O)CC1CC1 + CO ⇌ C=CCC(O)(CC1CC1)OC", "heat_of_reaction_kj_per_mol": -44.0, "gibbs_energy_of_reaction_kj_per_mol": 13.7}
{"reaction": "C=CCC(=O)CC1CC1 + ClCl ⇌ C=CCC(=O)CC1(Cl)CC1 + Cl", "heat_of_reaction_kj_per_mol": -122.2, "gibbs_energy_of_reaction_kj_per_mol": -116.9}
{"reaction": "C=CCC(=O)CC=[N+]=[N-] + C ⇌ C=CCC=O + CCC=[N+]=[N-]", "heat_of_reaction_kj_per_mol": 40.3, "gibbs_energy_of_reaction_kj_per_mol": 28.5}
{"reaction": "C=CCC(=O)CC=[N+]=[N-] + BrBr ⇌ [N-]=[N+]=CCC(=O)CC(Br)CBr", "heat_of_reaction_kj_per_mol": -122.1, "gibbs_energy_of_reaction_kj_per_mol": -73.2}